Bond strengths, calculated (isolated molecules, 298.15 K, ±0.5 kcal/mol):

COC(=O)C1CCC(C(C)(C)C)C1

{"bond": "C-H", "radicals_formed": "[CH2]C(C)(C)C1CCC(C(=O)OC)C1 + hydrogen atom ([H])", "bond_dissociation_enthalpy_kcal_per_mol": 102.3}
{"bond": "C-O", "radicals_formed": "methoxy radical (C[O]) + CC(C)(C)C1CCC([C]=O)C1", "bond_dissociation_enthalpy_kcal_per_mol": 99.9}
{"bond": "C-H", "radicals_formed": "[CH2]OC(=O)C1CCC(C(C)(C)C)C1 + hydrogen atom ([H])", "bond_dissociation_enthalpy_kcal_per_mol": 99.5}
{"bond": "C-H", "radicals_formed": "COC(=O)C1[CH]CC(C(C)(C)C)C1 + hydrogen atom ([H])", "bond_dissociation_enthalpy_kcal_per_mol": 96.8}
{"bond": "C-H", "radicals_formed": "COC(=O)C1C[CH]C(C(C)(C)C)C1 + hydrogen atom ([H])", "bond_dissociation_enthalpy_kcal_per_mol": 96.6}
{"bond": "C-H", "radicals_formed": "COC(=O)C1[CH]C(C(C)(C)C)CC1 + hydrogen atom ([H])", "bond_dissociation_enthalpy_kcal_per_mol": 95.9}
{"bond": "C-H", "radicals_formed": "COC(=O)C1CC[C](C(C)(C)C)C1 + hydrogen atom ([H])", "bond_dissociation_enthalpy_kcal_per_mol": 94.6}
{"bond": "C-C", "radicals_formed": "CO[C]=O + CC(C)(C)C1C[CH]CC1", "bond_dissociation_enthalpy_kcal_per_mol": 90.9}
{"bond": "C-H", "radicals_formed": "COC(=O)[C]1CCC(C(C)(C)C)C1 + hydrogen atom ([H])", "bond_dissociation_enthalpy_kcal_per_mol": 88.7}
{"bond": "C-O", "radicals_formed": "methyl radical ([CH3]) + CC(C)(C)C1CCC(C([O])=O)C1", "bond_dissociation_enthalpy_kcal_per_mol": 86.9}
{"bond": "C-C", "radicals_formed": "COC(=O)C1CCC([C](C)C)C1 + methyl radical ([CH3])", "bond_dissociation_enthalpy_kcal_per_mol": 86.9}
{"bond": "C-C", "radicals_formed": "COC(=O)C1C[CH]CC1 + tert-butyl radical (C[C](C)C)", "bond_dissociation_enthalpy_kcal_per_mol": 82.5}

COC(=O)C1CCC(CC(=O)O)C1

{"bond": "C-O", "radicals_formed": "COC(=O)C1CCC(C[C]=O)C1 + hydroxyl radical ([OH])", "bond_dissociation_enthalpy_kcal_per_mol": 109.5}
{"bond": "O-H", "radicals_formed": "COC(=O)C1CCC(CC([O])=O)C1 + hydrogen atom ([H])", "bond_dissociation_enthalpy_kcal_per_mol": 109.1}
{"bond": "C-O", "radicals_formed": "methoxy radical (C[O]) + O=[C]C1CCC(CC(=O)O)C1", "bond_dissociation_enthalpy_kcal_per_mol": 100.0}
{"bond": "C-H", "radicals_formed": "[CH2]OC(=O)C1CCC(CC(=O)O)C1 + hydrogen atom ([H])", "bond_dissociation_enthalpy_kcal_per_mol": 99.3}
{"bond": "C-H", "radicals_formed": "COC(=O)C1C[CH]C(CC(=O)O)C1 + hydrogen atom ([H])", "bond_dissociation_enthalpy_kcal_per_mol": 97.5}
{"bond": "C-H", "radicals_formed": "COC(=O)C1[CH]CC(CC(=O)O)C1 + hydrogen atom ([H])", "bond_dissociation_enthalpy_kcal_per_mol": 97.2}
{"bond": "C-H", "radicals_formed": "COC(=O)C1[CH]C(CC(=O)O)CC1 + hydrogen atom ([H])", "bond_dissociation_enthalpy_kcal_per_mol": 97.1}
{"bond": "C-H", "radicals_formed": "COC(=O)C1CC[C](CC(=O)O)C1 + hydrogen atom ([H])", "bond_dissociation_enthalpy_kcal_per_mol": 95.9}
{"bond": "C-H", "radicals_formed": "COC(=O)C1CCC([CH]C(=O)O)C1 + hydrogen atom ([H])", "bond_dissociation_enthalpy_kcal_per_mol": 94.0}
{"bond": "C-C", "radicals_formed": "[CH2]C1CCC(C(=O)OC)C1 + O=[C]O", "bond_dissociation_enthalpy_kcal_per_mol": 93.4}
{"bond": "C-C", "radicals_formed": "CO[C]=O + O=C(O)CC1C[CH]CC1", "bond_dissociation_enthalpy_kcal_per_mol": 90.7}
{"bond": "C-H", "radicals_formed": "COC(=O)[C]1CCC(CC(=O)O)C1 + hydrogen atom ([H])", "bond_dissociation_enthalpy_kcal_per_mol": 89.8}
{"bond": "C-O", "radicals_formed": "methyl radical ([CH3]) + [O]C(=O)C1CCC(CC(=O)O)C1", "bond_dissociation_enthalpy_kcal_per_mol": 87.2}
{"bond": "C-C", "radicals_formed": "COC(=O)C1C[CH]CC1 + [CH2]C(=O)O", "bond_dissociation_enthalpy_kcal_per_mol": 83.5}

COC(=O)C1CCC(CN)C1

{"bond": "C-O", "radicals_formed": "methoxy radical (C[O]) + NCC1CCC([C]=O)C1", "bond_dissociation_enthalpy_kcal_per_mol": 99.9}
{"bond": "N-H", "radicals_formed": "COC(=O)C1CCC(C[NH])C1 + hydrogen atom ([H])", "bond_dissociation_enthalpy_kcal_per_mol": 99.4}
{"bond": "C-H", "radicals_formed": "[CH2]OC(=O)C1CCC(CN)C1 + hydrogen atom ([H])", "bond_dissociation_enthalpy_kcal_per_mol": 99.2}
{"bond": "C-H", "radicals_formed": "COC(=O)C1C[CH]C(CN)C1 + hydrogen atom ([H])", "bond_dissociation_enthalpy_kcal_per_mol": 97.0}
{"bond": "C-H", "radicals_formed": "COC(=O)C1[CH]CC(CN)C1 + hydrogen atom ([H])", "bond_dissociation_enthalpy_kcal_per_mol": 96.7}
{"bond": "C-H", "radicals_formed": "COC(=O)C1[CH]C(CN)CC1 + hydrogen atom ([H])", "bond_dissociation_enthalpy_kcal_per_mol": 96.7}
{"bond": "C-H", "radicals_formed": "COC(=O)C1CC[C](CN)C1 + hydrogen atom ([H])", "bond_dissociation_enthalpy_kcal_per_mol": 95.6}
{"bond": "C-H", "radicals_formed": "COC(=O)C1CCC([CH]N)C1 + hydrogen atom ([H])", "bond_dissociation_enthalpy_kcal_per_mol": 91.9}
{"bond": "C-C", "radicals_formed": "CO[C]=O + NCC1C[CH]CC1", "bond_dissociation_enthalpy_kcal_per_mol": 90.5}
{"bond": "C-H", "radicals_formed": "COC(=O)[C]1CCC(CN)C1 + hydrogen atom ([H])", "bond_dissociation_enthalpy_kcal_per_mol": 88.8}
{"bond": "C-O", "radicals_formed": "methyl radical ([CH3]) + NCC1CCC(C([O])=O)C1", "bond_dissociation_enthalpy_kcal_per_mol": 87.0}
{"bond": "C-N", "radicals_formed": "[CH2]C1CCC(C(=O)OC)C1 + amino radical ([NH2])", "bond_dissociation_enthalpy_kcal_per_mol": 85.5}
{"bond": "C-C", "radicals_formed": "COC(=O)C1C[CH]CC1 + [CH2]N", "bond_dissociation_enthalpy_kcal_per_mol": 79.2}

COC(=O)C1CCC(F)C1

{"bond": "C-F", "radicals_formed": "COC(=O)C1C[CH]CC1 + fluorine atom ([F])", "bond_dissociation_enthalpy_kcal_per_mol": 113.4}
{"bond": "C-O", "radicals_formed": "methoxy radical (C[O]) + O=[C]C1CCC(F)C1", "bond_dissociation_enthalpy_kcal_per_mol": 100.4}
{"bond": "C-H", "radicals_formed": "COC(=O)C1CC[C](F)C1 + hydrogen atom ([H])", "bond_dissociation_enthalpy_kcal_per_mol": 99.9}
{"bond": "C-H", "radicals_formed": "[CH2]OC(=O)C1CCC(F)C1 + hydrogen atom ([H])", "bond_dissociation_enthalpy_kcal_per_mol": 99.4}
{"bond": "C-H", "radicals_formed": "COC(=O)C1C[CH]C(F)C1 + hydrogen atom ([H])", "bond_dissociation_enthalpy_kcal_per_mol": 99.0}
{"bond": "C-H", "radicals_formed": "COC(=O)C1[CH]C(F)CC1 + hydrogen atom ([H])", "bond_dissociation_enthalpy_kcal_per_mol": 98.6}
{"bond": "C-H", "radicals_formed": "COC(=O)C1[CH]CC(F)C1 + hydrogen atom ([H])", "bond_dissociation_enthalpy_kcal_per_mol": 97.8}
{"bond": "C-C", "radicals_formed": "CO[C]=O + FC1C[CH]CC1", "bond_dissociation_enthalpy_kcal_per_mol": 91.0}
{"bond": "C-H", "radicals_formed": "COC(=O)[C]1CCC(F)C1 + hydrogen atom ([H])", "bond_dissociation_enthalpy_kcal_per_mol": 89.8}
{"bond": "C-O", "radicals_formed": "methyl radical ([CH3]) + [O]C(=O)C1CCC(F)C1", "bond_dissociation_enthalpy_kcal_per_mol": 87.7}